## Conformers (calculated, gas phase, atoms numbered as in the SMILES, hydrogens last, machine-learned potential, ±0.004 eV)

### CC(=O)CC[C@H](C=O)P(C)C

| conformer | shape | energy above the lowest (eV) |
| --- | --- | --- |
| 1 | C1-C2-C4-C5 -180°; C2-C4-C5-C6 -67°; C4-C5-C6-C7 -62°; C5-C6-C7-O8 -21°; C5-C6-P9-C10 77° | 0.000 |
| 2 | C1-C2-C4-C5 -162°; C2-C4-C5-C6 58°; C4-C5-C6-C7 172°; C5-C6-C7-O8 -29°; C5-C6-P9-C10 66° | 0.013 |
| 3 | C1-C2-C4-C5 176°; C2-C4-C5-C6 -70°; C4-C5-C6-C7 -71°; C5-C6-C7-O8 -12°; C5-C6-P9-C10 -178° | 0.021 |
| 4 | C1-C2-C4-C5 -92°; C2-C4-C5-C6 -59°; C4-C5-C6-C7 -62°; C5-C6-C7-O8 -29°; C5-C6-P9-C10 172° | 0.039 |
| 5 | C1-C2-C4-C5 86°; C2-C4-C5-C6 56°; C4-C5-C6-C7 -84°; C5-C6-C7-O8 -22°; C5-C6-P9-C10 41° | 0.045 |

### CC(=O)OC=C=CCc1ccc(F)cc1

| conformer | shape | energy above the lowest (eV) |
| --- | --- | --- |
| 1 | C1-C2-O4-C5 -178°; C2-O4-C5-C6 179°; C6-C7-C8-C9 2°; C7-C8-C9-C10 86° | 0.000 |
| 2 | C1-C2-O4-C5 179°; C2-O4-C5-C6 -180°; C6-C7-C8-C9 -114°; C7-C8-C9-C10 -120° | 0.008 |
| 3 | C1-C2-O4-C5 179°; C2-O4-C5-C6 -180°; C6-C7-C8-C9 118°; C7-C8-C9-C10 120° | 0.009 |
| 4 | C1-C2-O4-C5 -179°; C2-O4-C5-C6 -178°; C6-C7-C8-C9 -121°; C7-C8-C9-C10 -105° | 0.017 |
| 5 | C1-C2-O4-C5 180°; C2-O4-C5-C6 177°; C6-C7-C8-C9 119°; C7-C8-C9-C10 -79° | 0.018 |

### C[C@]1(C(=O)N[C@]2(Br)CCNC2)CC[C@H]2CC[C@H](S(C)(=O)=O)N[C@@]21O

| conformer | shape | energy above the lowest (eV) |
| --- | --- | --- |
| 1 | C1-C2-C3-O4 -110°; C2-C3-N5-C6 165°; C3-N5-C6-Br7 -73°; C16-C17-S18-C19 169°; N22-C23-O24-H50 -62°; C13 on C14 equatorial; S18 on C17 equatorial; O24 on C23 axial; C2 on C23 equatorial; hydrogen bond N5-H···N22 2.07 Å | 0.000 |
| 2 | C1-C2-C3-O4 100°; C2-C3-N5-C6 167°; C3-N5-C6-Br7 -71°; C16-C17-S18-C19 -61°; N22-C23-O24-H50 -64°; C13 on C14 equatorial; S18 on C17 equatorial; O24 on C23 axial; C2 on C23 equatorial; hydrogen bond O24-H···O4 2.02 Å | 0.036 |
| 3 | C1-C2-C3-O4 -168°; C2-C3-N5-C6 -179°; C3-N5-C6-Br7 76°; C16-C17-S18-C19 -59°; N22-C23-O24-H50 -106°; C13 on C14 equatorial; S18 on C17 equatorial; O24 on C23 axial; C2 on C23 equatorial; hydrogen bond O24-H···O4 1.83 Å | 0.100 |
| 4 | C1-C2-C3-O4 100°; C2-C3-N5-C6 167°; C3-N5-C6-Br7 -73°; C16-C17-S18-C19 76°; N22-C23-O24-H50 -65°; C13 on C14 equatorial; S18 on C17 equatorial; O24 on C23 axial; C2 on C23 equatorial; hydrogen bond O24-H···O4 2.01 Å | 0.131 |
| 5 | C1-C2-C3-O4 -174°; C2-C3-N5-C6 177°; C3-N5-C6-Br7 176°; C16-C17-S18-C19 -59°; N22-C23-O24-H50 -103°; C13 on C14 equatorial; S18 on C17 equatorial; O24 on C23 axial; C2 on C23 equatorial; hydrogen bond O24-H···O4 1.78 Å | 0.175 |

### C[C@]1(C(=O)N[C@]2(Br)CCNC2)CC[C@@H]2CC[C@H](S(C)(=O)=O)N[C@]21O

| conformer | shape | energy above the lowest (eV) |
| --- | --- | --- |
| 1 | C1-C2-C3-O4 -98°; C2-C3-N5-C6 171°; C3-N5-C6-Br7 -68°; C16-C17-S18-C19 67°; N22-C23-O24-H50 -58°; C13 on C14 equatorial; S18 on C17 axial; O24 on C23 axial; C2 on C23 equatorial; hydrogen bond N5-H···N22 1.91 Å; hydrogen bond O24-H···O21 1.93 Å | 0.000 |
| 2 | C1-C2-C3-O4 -93°; C2-C3-N5-C6 170°; C3-N5-C6-Br7 -69°; C16-C17-S18-C19 -30°; N22-C23-O24-H50 39°; C13 on C14 equatorial; S18 on C17 axial; O24 on C23 axial; C2 on C23 equatorial; hydrogen bond N5-H···N22 1.92 Å; hydrogen bond O24-H···O21 2.17 Å | 0.022 |
| 3 | C1-C2-C3-O4 -72°; C2-C3-N5-C6 -167°; C3-N5-C6-Br7 72°; C16-C17-S18-C19 -170°; N22-C23-O24-H50 -65°; C13 on C14 equatorial; S18 on C17 axial; O24 on C23 axial; C2 on C23 equatorial; hydrogen bond N5-H···N22 1.93 Å; hydrogen bond O24-H···O20 1.89 Å | 0.097 |
| 4 | C1-C2-C3-O4 -161°; C2-C3-N5-C6 178°; C3-N5-C6-Br7 68°; C16-C17-S18-C19 -60°; N22-C23-O24-H50 36° | 0.267 |